**Deprotonation enthalpies (computed, gas phase, 298.15 K, from a machine-learned potential, ±0.02 eV)**

**CC(C)(C)C=CC=CN**

ion formed: atom, deprotonation enthalpy (eV)
CC(C)(C)C=CC=C[NH-]: N, 15.739

**Nc1nc(=O)[nH]cc1S**

Nc1nc(=O)[nH]cc1[S-]: S, 14.152
Nc1nc(=O)[n-]cc1S: N, 14.706
[NH-]c1nc(=O)[nH]cc1S: N, 14.824

**NCNC(=O)c1cccc(Br)c1**

NC[N-]C(=O)c1cccc(Br)c1: N, 14.967
[NH-]CNC(=O)c1cccc(Br)c1: N, 16.383

**Cc1csc(CN)n1**

Cc1csc(C[NH-])n1: N, 16.615

**CCC1CCN(CO)C1**

CCC1CCN(C[O-])C1: O, 16.073

**CC(=O)Oc1cccc(C(=O)OCBr)c1**

[CH2-]C(=O)Oc1cccc(C(=O)OCBr)c1: C, 15.433

**CC(=O)NCC(=N)C(N)=O**

CC(=O)[N-]CC(=N)C(N)=O: N, 14.845
CC(=O)NCC(=N)C([NH-])=O: N, 14.866
[CH2-]C(=O)NCC(=N)C(N)=O: C, 15.567

**O=S(=O)(NCS)c1ccccc1**

O=S(=O)(NC[S-])c1ccccc1: S, 14.494
O=S(=O)([N-]CS)c1ccccc1: N, 14.661

**CC(=O)OC(O)C(=O)OCCc1ccccc1**

[CH2-]C(=O)OC(O)C(=O)OCCc1ccccc1: C, 15.558
CC(=O)O[C-](O)C(=O)OCCc1ccccc1: C, 16.006

**O=C(NC[N+](=O)[O-])c1cccc(Br)c1**

O=C([N-]C[N+](=O)[O-])c1cccc(Br)c1: N, 14.475
O=C(N[CH-][N+](=O)[O-])c1cccc(Br)c1: C, 14.691